Computed bond dissociation enthalpy by substituent (gas phase, 298.15 K, ±0.5 kcal/mol)

{"substituent": "tert-butyl", "molecule": "CC(=O)c1cnccc1C(C)(C)C", "product": "CC(=O)c1cnc[c]c1C(C)(C)C + [H]", "bond_dissociation_enthalpy_kcal_per_mol": 111.1}
{"substituent": "cyclopropyl", "molecule": "CC(=O)c1cnccc1C1CC1", "product": "CC(=O)c1cnc[c]c1C1CC1 + [H]", "bond_dissociation_enthalpy_kcal_per_mol": 112.0}
{"substituent": "isopropyl", "molecule": "CC(=O)c1cnccc1C(C)C", "product": "CC(=O)c1cnc[c]c1C(C)C + [H]", "bond_dissociation_enthalpy_kcal_per_mol": 112.0}
{"substituent": "methoxy", "molecule": "COc1ccncc1C(C)=O", "product": "COc1[c]cncc1C(C)=O + [H]", "bond_dissociation_enthalpy_kcal_per_mol": 112.8}
{"substituent": "aminomethyl", "molecule": "CC(=O)c1cnccc1CN", "product": "CC(=O)c1cnc[c]c1CN + [H]", "bond_dissociation_enthalpy_kcal_per_mol": 113.1}
{"substituent": "methyl", "molecule": "CC(=O)c1cnccc1C", "product": "CC(=O)c1cnc[c]c1C + [H]", "bond_dissociation_enthalpy_kcal_per_mol": 113.2}
{"substituent": "hydroxymethyl", "molecule": "CC(=O)c1cnccc1CO", "product": "CC(=O)c1cnc[c]c1CO + [H]", "bond_dissociation_enthalpy_kcal_per_mol": 113.5}
{"substituent": "amino", "molecule": "CC(=O)c1cnccc1N", "product": "CC(=O)c1cnc[c]c1N + [H]", "bond_dissociation_enthalpy_kcal_per_mol": 113.9}
{"substituent": "trifluoromethyl", "molecule": "CC(=O)c1cnccc1C(F)(F)F", "product": "CC(=O)c1cnc[c]c1C(F)(F)F + [H]", "bond_dissociation_enthalpy_kcal_per_mol": 114.5}
{"substituent": "chloro", "molecule": "CC(=O)c1cnccc1Cl", "product": "CC(=O)c1cnc[c]c1Cl + [H]", "bond_dissociation_enthalpy_kcal_per_mol": 114.9}
{"substituent": "methylsulfonyl", "molecule": "CC(=O)c1cnccc1S(C)(=O)=O", "product": "CC(=O)c1cnc[c]c1S(C)(=O)=O + [H]", "bond_dissociation_enthalpy_kcal_per_mol": 115.5}
{"substituent": "nitro", "molecule": "CC(=O)c1cnccc1[N+](=O)[O-]", "product": "CC(=O)c1cnc[c]c1[N+](=O)[O-] + [H]", "bond_dissociation_enthalpy_kcal_per_mol": 116.2}

{"substituent": "methylsulfonyl", "molecule": "CC(C[N+](=O)[O-])CS(C)(=O)=O", "product": "[CH3] + CS(=O)(=O)C[CH]C[N+](=O)[O-]", "bond_dissociation_enthalpy_kcal_per_mol": 87.2}
{"substituent": "isopropyl", "molecule": "CC(C)CC(C)C[N+](=O)[O-]", "product": "CC(C)C[CH]C[N+](=O)[O-] + [CH3]", "bond_dissociation_enthalpy_kcal_per_mol": 88.3}
{"substituent": "aminomethyl", "molecule": "CC(CCN)C[N+](=O)[O-]", "product": "[CH3] + NCC[CH]C[N+](=O)[O-]", "bond_dissociation_enthalpy_kcal_per_mol": 88.5}
{"substituent": "mercapto", "molecule": "CC(CS)C[N+](=O)[O-]", "product": "[CH3] + O=[N+]([O-])C[CH]CS", "bond_dissociation_enthalpy_kcal_per_mol": 89.0}
{"substituent": "phenyl", "molecule": "CC(Cc1ccccc1)C[N+](=O)[O-]", "product": "[CH3] + O=[N+]([O-])C[CH]Cc1ccccc1", "bond_dissociation_enthalpy_kcal_per_mol": 89.2}
{"substituent": "nitro", "molecule": "CC(C[N+](=O)[O-])C[N+](=O)[O-]", "product": "[CH3] + O=[N+]([O-])C[CH]C[N+](=O)[O-]", "bond_dissociation_enthalpy_kcal_per_mol": 89.5}
{"substituent": "carbamoyl", "molecule": "CC(CC(N)=O)C[N+](=O)[O-]", "product": "[CH3] + NC(=O)C[CH]C[N+](=O)[O-]", "bond_dissociation_enthalpy_kcal_per_mol": 89.8}
{"substituent": "methoxy", "molecule": "COCC(C)C[N+](=O)[O-]", "product": "COC[CH]C[N+](=O)[O-] + [CH3]", "bond_dissociation_enthalpy_kcal_per_mol": 89.8}
{"substituent": "acetyl", "molecule": "CC(=O)CC(C)C[N+](=O)[O-]", "product": "CC(=O)C[CH]C[N+](=O)[O-] + [CH3]", "bond_dissociation_enthalpy_kcal_per_mol": 89.9}
{"substituent": "ethynyl", "molecule": "C#CCC(C)C[N+](=O)[O-]", "product": "C#CC[CH]C[N+](=O)[O-] + [CH3]", "bond_dissociation_enthalpy_kcal_per_mol": 89.9}
{"substituent": "cyano", "molecule": "CC(CC#N)C[N+](=O)[O-]", "product": "[CH3] + N#CC[CH]C[N+](=O)[O-]", "bond_dissociation_enthalpy_kcal_per_mol": 90.2}
{"substituent": "acetoxy", "molecule": "CC(=O)OCC(C)C[N+](=O)[O-]", "product": "CC(=O)OC[CH]C[N+](=O)[O-] + [CH3]", "bond_dissociation_enthalpy_kcal_per_mol": 90.8}

{"substituent": "bromo", "molecule": "O=C1OCC1Br", "product": "O=C1O[CH]C1Br + [H]", "bond_dissociation_enthalpy_kcal_per_mol": 100.7}
{"substituent": "dimethylamino", "molecule": "CN(C)C1COC1=O", "product": "CN(C)C1[CH]OC1=O + [H]", "bond_dissociation_enthalpy_kcal_per_mol": 100.9}
{"substituent": "tert-butyl", "molecule": "CC(C)(C)C1COC1=O", "product": "CC(C)(C)C1[CH]OC1=O + [H]", "bond_dissociation_enthalpy_kcal_per_mol": 100.9}
{"substituent": "amino", "molecule": "NC1COC1=O", "product": "NC1[CH]OC1=O + [H]", "bond_dissociation_enthalpy_kcal_per_mol": 101.2}
{"substituent": "methyl", "molecule": "CC1COC1=O", "product": "CC1[CH]OC1=O + [H]", "bond_dissociation_enthalpy_kcal_per_mol": 101.4}
{"substituent": "4-aminophenyl", "molecule": "Nc1ccc(C2COC2=O)cc1", "product": "Nc1ccc(C2[CH]OC2=O)cc1 + [H]", "bond_dissociation_enthalpy_kcal_per_mol": 101.5}
{"substituent": "4-methoxyphenyl", "molecule": "COc1ccc(C2COC2=O)cc1", "product": "COc1ccc(C2[CH]OC2=O)cc1 + [H]", "bond_dissociation_enthalpy_kcal_per_mol": 101.5}
{"substituent": "allyl", "molecule": "C=CCC1COC1=O", "product": "C=CCC1[CH]OC1=O + [H]", "bond_dissociation_enthalpy_kcal_per_mol": 101.9}
{"substituent": "methoxymethyl", "molecule": "COCC1COC1=O", "product": "COCC1[CH]OC1=O + [H]", "bond_dissociation_enthalpy_kcal_per_mol": 102.0}
{"substituent": "methoxy", "molecule": "COC1COC1=O", "product": "COC1[CH]OC1=O + [H]", "bond_dissociation_enthalpy_kcal_per_mol": 102.3}
{"substituent": "methoxycarbonyl", "molecule": "COC(=O)C1COC1=O", "product": "COC(=O)C1[CH]OC1=O + [H]", "bond_dissociation_enthalpy_kcal_per_mol": 102.8}
{"substituent": "acetyl", "molecule": "CC(=O)C1COC1=O", "product": "CC(=O)C1[CH]OC1=O + [H]", "bond_dissociation_enthalpy_kcal_per_mol": 102.9}